Enthalpies of isomers (computed, gas phase, 298.15 K, ±0.2 kcal/mol)

C10H19NOSi

| isomer | enthalpy above the lowest of these (kcal/mol) |
| --- | --- |
| CC(=O)N/C=C(\C1CC1)[Si](C)(C)C | 0.0 |
| CC(=O)N/C=C(/C1CC1)[Si](C)(C)C | 2.3 |

C8H15ClN2S

| isomer | enthalpy above the lowest of these (kcal/mol) |
| --- | --- |
| C[C@]12CCN[C@H](Cl)[C@@H]1CSCN2 | 0.0 |
| C[C@]12CCN[C@H](Cl)[C@H]1CSCN2 | 2.7 |
| C[C@]12CCN[C@@H](Cl)[C@@H]1CSCN2 | 3.3 |
| C[C@]12CCN[C@@H](Cl)[C@H]1CSCN2 | 6.8 |

C10H19NO

| isomer | enthalpy above the lowest of these (kcal/mol) |
| --- | --- |
| CC(=O)N[C@H]1CC[C@@H]1C(C)(C)C | 0.0 |
| CC(=O)N[C@H]1CC[C@H]1C(C)(C)C | 4.4 |

C14H15FO2

| isomer | enthalpy above the lowest of these (kcal/mol) |
| --- | --- |
| O=C(/C=C(\O)c1ccc(F)cc1)CC1CCC1 | 0.0 |
| O=C(/C=C(/O)c1ccc(F)cc1)CC1CCC1 | 13.5 |